# Reaction enthalpies from bond strengths (computed, gas phase, 298.15 K, bond dissociation enthalpies in kJ/mol, from a machine-learned potential, ±2 kJ/mol)

CC=CC(O)Cc1ccccc1 + ClCl (chlorine) -> CCl (chloromethane) + OC(C=CCl)Cc1ccccc1
Broken: C-C in CC=CC(O)Cc1ccccc1 426.5, Cl-Cl in ClCl (chlorine) 242.0
Formed: C-Cl in CCl (chloromethane) 349.7, C-Cl in OC(C=CCl)Cc1ccccc1 401.5
ΔH = 668.5 - 751.2 = -82.7 kJ/mol

CC=CC(O)Cl + OO (hydrogen peroxide) -> OCC=CC(O)Cl + O (water)
Broken: C-H in CC=CC(O)Cl 365.4, O-O in OO (hydrogen peroxide) 209.5
Formed: C-O in OCC=CC(O)Cl 330.9, H-O in O (water) 496.4
ΔH = 574.9 - 827.3 = -252.4 kJ/mol

CC=CC(O)OC(F)(F)F + N (ammonia) -> NCC=CC(O)OC(F)(F)F + [H][H] (hydrogen)
Broken: C-H in CC=CC(O)OC(F)(F)F 367.7, N-H in N (ammonia) 448.6
Formed: C-N in NCC=CC(O)OC(F)(F)F 302.6, H-H in [H][H] (hydrogen) 435.4
ΔH = 816.3 - 738.0 = 78.3 kJ/mol

CCC(O)C=C[N+](=O)[O-] + C (methane) -> C[N+](=O)[O-] (nitromethane) + C=CC(O)CC
Broken: N-C in CCC(O)C=C[N+](=O)[O-] 300.3, C-H in C (methane) 438.0
Formed: N-C in C[N+](=O)[O-] (nitromethane) 253.2, C-H in C=CC(O)CC 464.7
ΔH = 738.3 - 717.9 = 20.4 kJ/mol

CCC(O)C=Cc1ccncc1 + ClCl (chlorine) -> CCC(O)C=CCl + Clc1ccncc1
Broken: C-C in CCC(O)C=Cc1ccncc1 486.7, Cl-Cl in ClCl (chlorine) 242.0
Formed: C-Cl in CCC(O)C=CCl 397.1, C-Cl in Clc1ccncc1 401.6
ΔH = 728.7 - 798.7 = -70.0 kJ/mol

CN(C)C(O)C=CC1CCC1 + ClCl (chlorine) -> CN(C)C(O)Cl + ClC=CC1CCC1
Broken: C-C in CN(C)C(O)C=CC1CCC1 402.5, Cl-Cl in ClCl (chlorine) 242.0
Formed: C-Cl in CN(C)C(O)Cl 358.1, C-Cl in ClC=CC1CCC1 399.8
ΔH = 644.5 - 757.9 = -113.4 kJ/mol